Computed conformers (gas phase, atoms numbered as in the SMILES, hydrogens last, ±0.1 kcal/mol):

**COP(=O)(OC)O/C=C\F**

conformer	shape	energy above the lowest (kcal/mol)
1	C1-O2-P3-O4 51°; O2-P3-O5-C6 53°; O2-P3-O7-C8 157°; P3-O7-C8-C9 160°	0.00
2	C1-O2-P3-O4 46°; O2-P3-O5-C6 -82°; O2-P3-O7-C8 154°; P3-O7-C8-C9 169°	0.14
3	C1-O2-P3-O4 -38°; O2-P3-O5-C6 53°; O2-P3-O7-C8 83°; P3-O7-C8-C9 -156°	1.03

**COc1ccc(/C=C/C(C)=O)cc1**

conformer	shape	energy above the lowest (kcal/mol)
1	C1-O2-C3-C4 180°; C5-C6-C7-C8 0°; C7-C8-C9-C10 1°	0.00
2	C1-O2-C3-C4 179°; C5-C6-C7-C8 178°; C7-C8-C9-C10 0°	0.15
3	C1-O2-C3-C4 180°; C5-C6-C7-C8 2°; C7-C8-C9-C10 -179°	0.29
4	C1-O2-C3-C4 1°; C5-C6-C7-C8 7°; C7-C8-C9-C10 -179°	0.61